Calculated positions (Å), relaxed molecules. Atoms in no particular order

atom  x (Å)  y (Å)  z (Å)
O1    -0.60  1.18   -2.93
C2    -0.69  0.51   1.39
C3    0.22   -0.18  0.60
H4    -2.51  1.22   -2.30
H5    0.08   -1.31  -3.35
C6    1.39   1.37   4.36
H7    1.33   -2.51  -3.00
H8    -2.28  -0.48  -0.53
C9    1.92   0.16   2.29
C10   0.99   0.85   3.08
H11   -1.71  0.66   1.07
C12   -1.53  1.02   -1.87
H13   2.93   0.02   2.65
H14   2.23   -0.89  0.44
C15   -0.31  1.02   2.63
H16   -0.34  -2.82  -2.53
C17   1.53   -0.35  1.06
N18   0.72   -1.46  -1.33
C19   0.43   -2.05  -2.63
H20   -1.78  -1.10  -2.09
H21   -1.02  1.56   3.24
C22   -1.51  -0.40  -1.30
H23   0.29   1.16   -2.55
H24   -1.35  1.75   -1.08
C25   -0.16  -0.75  -0.73
N26   1.71   1.79   5.39

SMILES: C/N=C(\CCO)c1ccc(C#N)cc1


atom  x (Å)  y (Å)  z (Å)
C1    -0.19  1.41   -3.39
H2    -1.88  1.58   0.58
H3    -0.31  -1.28  -1.41
H4    1.69   -1.60  3.58
H5    1.62   0.41   2.49
C6    0.47   -1.37  1.92
C7    -0.04  0.08   -3.15
O8    -0.28  -1.93  1.14
S9    -0.75  2.23   -1.99
H10   0.30   -0.62  -3.90
C11   -0.78  0.78   -1.06
H12   -0.03  1.95   -4.30
C13   -1.16  0.78   0.39
H14   -1.62  -0.17  0.63
C15   0.05   1.01   1.25
H16   0.40   2.04   1.31
N17   1.16   -2.06  2.86
H18   0.97   -3.04  2.96
C19   -0.37  -0.29  -1.82
C20   0.76   0.09   1.91

SMILES: NC(=O)/C=C\Cc1cccs1


atom  x (Å)  y (Å)  z (Å)
H1    1.90   2.20   -2.00
H2    -0.89  -1.76  3.64
H3    0.42   0.12   -3.40
H4    -0.41  -2.18  -0.08
P5    0.06   -0.55  1.78
H6    1.42   1.17   -4.14
N7    0.15   -0.50  -1.03
N8    0.80   1.05   -3.35
C9    -0.76  -1.98  2.58
C10   0.61   0.88   -0.94
H11   -2.23  0.27   1.38
C12   -1.32  0.67   1.83
C13   1.54   1.18   -2.10
H14   -1.74  -2.19  2.14
H15   -1.52  0.92   2.87
H16   -0.27  1.53   -1.02
H17   2.41   0.51   -2.03
H18   1.11   1.08   0.02
H19   -1.04  1.58   1.31
C20   -0.10  -1.14  0.04
H21   -0.13  -2.86  2.49

SMILES: CP(C)/C=N\CCN


atom  x (Å)  y (Å)  z (Å)
H1    1.03   -3.72  -0.03
C2    1.40   -3.18  -0.89
N3    0.85   1.20   -0.57
H4    -0.67  3.36   1.28
C5    -1.90  1.68   1.07
O6    1.11   1.59   1.66
H7    -2.11  3.22   -0.85
H8    1.25   -1.13  0.77
H9    2.32   0.29   -1.70
H10   3.23   -2.57  0.30
H11   -0.48  -1.89  -0.85
C12   0.57   -1.90  -1.15
H13   0.22   1.35   -1.33
C14   -0.82  2.53   0.57
C15   1.58   -1.13  -0.27
H16   -4.83  0.47   1.67
C17   1.97   0.27   -0.67
H18   -0.59  3.80   -1.02
H19   2.77   0.64   -0.03
H20   0.65   -1.59  -2.19
H21   1.53   -3.87  -1.72
H22   3.20   -2.05  -1.40
C23   -2.79  0.97   1.46
C24   -3.85  0.10   1.96
H25   -3.74  -0.91  1.57
H26   -3.82  0.04   3.05
C27   2.59   -2.27  -0.52
N28   -1.13  2.98   -0.79
C29   0.49   1.73   0.62

SMILES: CC#C[C@H](N)C(=O)NCC1CCC1


atom  x (Å)  y (Å)  z (Å)
H1    -0.78  -2.25  -0.48
C2    1.73   -0.60  -1.76
C3    2.66   -0.96  1.11
N4    -4.48  2.03   0.04
H5    -2.36  0.64   -1.55
H6    -1.78  -0.14  0.62
C7    0.19   0.71   0.60
H8    3.28   -0.06  1.06
Si9   1.16   -0.80  0.00
N10   -1.39  0.61   -1.25
C11   -3.38  2.04   0.38
H12   2.38   -1.42  -2.05
C13   0.09   -2.32  0.17
H14   -0.25  -2.46  1.20
H15   3.29   -1.80  0.80
H16   -1.89  2.00   1.85
H17   0.65   -3.22  -0.11
H18   2.38   -1.11  2.15
C19   -1.28  0.73   0.19
C20   -1.97  1.99   0.76
H21   2.30   0.33   -1.89
H22   0.68   1.62   0.22
H23   -1.47  2.88   0.38
H24   -0.91  1.38   -1.71
H25   0.27   0.76   1.69
H26   0.88   -0.57  -2.44

SMILES: C[Si](C)(C)C[C@H](N)CC#N


atom  x (Å)  y (Å)  z (Å)
C1    0.37   0.28   -0.67
H2    -1.34  -0.75  0.07
F3    1.32   -1.77  -1.37
C4    -0.38  -0.39  0.46
H5    0.17   -1.27  0.78
C6    0.71   -0.65  -1.82
F7    -0.44  -1.03  -2.43
H8    -0.20  1.11   -1.08
H9    -1.33  1.99   1.43
Si10  -0.71  0.74   1.92
H11   1.36   -0.18  -2.55
H12   0.54   1.07   2.63
F13   1.57   0.78   -0.20
H14   -1.64  0.07   2.84

SMILES: FC(F)[C@H](F)C[SiH3]